Computed positions (bohr), displacements from the relaxed shape (bohr), forces (hartree/bohr, ±0.00018) and work on the way back, half of force times distance (hartree), a distorted molecule. Atoms in the order of the SMILES, hydrogens last

C=C[C@@H](CC(C)=O)S/C=C\Oc1ccccc1:

Positions:
C1 8.564 -1.780 1.915
C2 6.914 -3.142 0.446
C3 4.325 -4.233 0.992
C4 3.367 -3.351 3.868
C5 1.005 -4.447 4.295
C6 -1.249 -2.601 4.692
O7 0.787 -6.736 4.151
S8 1.890 -3.164 -1.382
C9 2.554 0.159 -1.095
C10 0.497 1.691 -1.237
O11 -1.853 0.959 -1.361
C12 -3.600 2.460 -2.499
C13 -3.026 4.273 -4.255
C14 -5.126 5.429 -5.258
C15 -7.561 5.420 -4.515
C16 -8.011 3.756 -2.288
C17 -5.993 2.027 -1.517
H18 7.887 -0.940 3.477
H19 10.403 -1.213 1.113
H20 7.922 -4.214 -1.059
H21 4.246 -5.966 0.828
H22 4.633 -3.536 5.075
H23 3.191 -1.016 3.657
H24 -0.766 -1.116 6.207
H25 -1.380 -1.326 2.913
H26 -3.066 -3.571 4.836
H27 4.292 0.577 -1.166
H28 1.027 3.771 -1.101
H29 -1.207 4.384 -5.272
H30 -4.534 7.149 -6.519
H31 -8.824 6.565 -5.199
H32 -10.112 3.387 -1.647
H33 -6.450 0.929 -0.094

Displacements:
C1 0.160 -0.030 0.103
C2 -0.094 0.229 -0.035
C3 -0.035 -0.089 -0.094
C4 0.004 -0.108 0.238
C5 0.216 -0.037 0.141
C6 0.131 0.032 0.111
O7 0.234 -0.049 -0.048
S8 -0.339 0.017 0.092
C9 0.000 0.059 0.150
C10 -0.116 -0.014 0.143
O11 -0.028 0.081 0.101
C12 0.013 -0.018 -0.043
C13 0.041 0.036 0.074
C14 -0.117 -0.317 0.008
C15 -0.101 -0.067 -0.149
C16 -0.032 0.063 0.224
C17 0.069 -0.159 0.032
H18 0.176 -0.075 -0.041
H19 0.101 0.067 -0.110
H20 0.146 -0.013 0.168
H21 0.039 0.233 -0.194
H22 -0.014 0.332 -0.046
H23 -0.068 0.170 -0.021
H24 0.150 0.183 0.125
H25 0.301 0.215 0.058
H26 0.011 0.112 -0.221
H27 -0.149 -0.289 -0.106
H28 0.150 0.038 0.248
H29 -0.032 -0.014 -0.194
H30 0.058 0.035 0.207
H31 0.131 -0.098 -0.095
H32 -0.230 -0.083 0.158
H33 -0.027 0.143 0.014

Forces:
C1 -0.0128 -0.0265 -0.0783
C2 0.0415 -0.0316 0.0031
C3 -0.0050 0.2085 0.0521
C4 -0.0437 0.1136 -0.1758
C5 -0.0758 -0.0187 0.0119
C6 0.0172 0.0290 -0.0186
O7 -0.0097 0.0043 0.0059
S8 0.0257 0.0081 0.0135
C9 -0.1744 -0.0600 -0.0097
C10 0.0894 0.0442 0.0052
O11 -0.0125 -0.0243 0.0041
C12 0.0031 -0.0126 0.0266
C13 0.0017 -0.0271 -0.0155
C14 0.0397 0.0943 -0.0531
C15 0.0481 -0.1054 0.1117
C16 -0.0127 -0.0252 -0.0413
C17 -0.0438 0.1153 -0.0783
H18 -0.0157 0.0319 0.0573
H19 -0.0110 -0.0095 0.0102
H20 -0.0147 0.0156 -0.0006
H21 -0.0020 -0.1768 -0.0117
H22 0.1169 -0.0319 0.1121
H23 0.0018 -0.0590 0.0057
H24 -0.0120 -0.0295 -0.0153
H25 0.0049 -0.0242 0.0237
H26 0.0060 0.0024 0.0097
H27 0.1269 0.0444 0.0014
H28 -0.0208 -0.0227 -0.0056
H29 -0.0110 0.0027 0.0166
H30 -0.0163 -0.0384 0.0104
H31 -0.0704 0.0598 -0.0371
H32 0.0493 0.0108 -0.0069
H33 -0.0080 -0.0613 0.0665

Work:
C1 0.0047
C2 0.0056
C3 0.0116
C4 0.0271
C5 0.0070
C6 -0.0006
O7 0.0014
S8 0.0037
C9 0.0025
C10 0.0051
O11 0.0006
C12 0.0004
C13 0.0010
C14 0.0175
C15 0.0072
C16 0.0052
C17 0.0119
H18 0.0038
H19 0.0014
H20 0.0012
H21 0.0195
H22 0.0087
H23 0.0051
H24 0.0046
H25 0.0012
H26 0.0009
H27 0.0159
H28 0.0027
H29 0.0015
H30 0.0001
H31 0.0058
H32 0.0067
H33 0.0038

Sum of the work: 0.1949 hartree. Energy above the relaxed shape: 0.1913 hartree